Conformers of C=C(OCC)c1n[nH]c2cc(F)c(C(=O)OC)c(/C=C\Cl)c12 (calculated, isolated molecules, atoms numbered as in the SMILES, hydrogens last, machine-learned potential, ±0.4 kJ/mol):

conformer	shape	relative energy (kJ/mol)
1	C1-C2-O3-C4 7°; C2-O3-C4-C5 176°; C1-C2-C6-N7 52°; C11-C13-C14-O15 139°; C13-C14-O16-C17 179°	0.00
2	C1-C2-O3-C4 7°; C2-O3-C4-C5 179°; C1-C2-C6-N7 61°; C11-C13-C14-O15 -127°; C13-C14-O16-C17 179°	2.40
3	C1-C2-O3-C4 6°; C2-O3-C4-C5 177°; C1-C2-C6-N7 51°; C11-C13-C14-O15 -48°; C13-C14-O16-C17 177°	4.15
4	C1-C2-O3-C4 7°; C2-O3-C4-C5 178°; C1-C2-C6-N7 62°; C11-C13-C14-O15 49°; C13-C14-O16-C17 -176°	5.90